## Enthalpies of isomers of C15H19BrN4O2, computed (isolated molecules, 298.15 K, from a machine-learned potential, ±1.3 kJ/mol)

{"isomer": "C=C[C@@H](CCCc1cnoc1O)[C@@H](C)c1cc(Br)nnc1N", "delta_h_relative_to_the_lowest_isomer_listed_kj_per_mol": 0.0}
{"isomer": "C=C[C@@H](CCCc1cnoc1O)[C@H](C)c1cc(Br)nnc1N", "delta_h_relative_to_the_lowest_isomer_listed_kj_per_mol": 10.2}